# Computed conformers (gas phase, atoms numbered as in the SMILES, hydrogens last, machine-learned potential, ±0.004 eV)

## CC#CCC(Cl)(OC)OC

| conformer | shape | relative energy (eV) |
| --- | --- | --- |
| 1 | C3-C4-C5-Cl6 173°; C4-C5-O7-C8 174°; C4-C5-O9-C10 49° | 0.000 |
| 2 | C3-C4-C5-Cl6 51°; C4-C5-O7-C8 174°; C4-C5-O9-C10 59° | 0.065 |
| 3 | C3-C4-C5-Cl6 64°; C4-C5-O7-C8 -175°; C4-C5-O9-C10 -56° | 0.074 |
| 4 | C3-C4-C5-Cl6 67°; C4-C5-O7-C8 -55°; C4-C5-O9-C10 180° | 0.092 |
| 5 | C3-C4-C5-Cl6 -180°; C4-C5-O7-C8 48°; C4-C5-O9-C10 -48° | 0.125 |

## CC#CCC(F)(OC)OC

| conformer | shape | relative energy (eV) |
| --- | --- | --- |
| 1 | C3-C4-C5-F6 -170°; C4-C5-O7-C8 -176°; C4-C5-O9-C10 -53° | 0.000 |
| 2 | C3-C4-C5-F6 68°; C4-C5-O7-C8 -57°; C4-C5-O9-C10 -176° | 0.035 |
| 3 | C3-C4-C5-F6 -61°; C4-C5-O7-C8 -178°; C4-C5-O9-C10 -90° | 0.062 |
| 4 | C3-C4-C5-F6 -62°; C4-C5-O7-C8 64°; C4-C5-O9-C10 179° | 0.063 |
| 5 | C3-C4-C5-F6 -169°; C4-C5-O7-C8 -66°; C4-C5-O9-C10 -174° | 0.081 |

## CC#CCC(OC)(OC)B(O)O

| conformer | shape | relative energy (eV) |
| --- | --- | --- |
| 1 | C3-C4-C5-O6 -55°; C4-C5-O6-C7 -53°; C4-C5-O8-C9 -173°; C4-C5-B10-O11 61°; C5-B10-O11-H24 -178°; hydrogen bond O12-H···O6 2.09 Å | 0.000 |
| 2 | C3-C4-C5-O6 -66°; C4-C5-O6-C7 175°; C4-C5-O8-C9 59°; C4-C5-B10-O11 125°; C5-B10-O11-H24 -2°; hydrogen bond O11-H···O8 2.08 Å | 0.043 |
| 3 | C3-C4-C5-O6 -66°; C4-C5-O6-C7 175°; C4-C5-O8-C9 58°; C4-C5-B10-O11 125°; C5-B10-O11-H24 -1°; hydrogen bond O11-H···O8 2.08 Å | 0.044 |
| 4 | C3-C4-C5-O6 176°; C4-C5-O6-C7 -179°; C4-C5-O8-C9 52°; C4-C5-B10-O11 107°; C5-B10-O11-H24 1°; hydrogen bond O11-H···O8 2.19 Å | 0.054 |
| 5 | C3-C4-C5-O6 -178°; C4-C5-O6-C7 -58°; C4-C5-O8-C9 -176°; C4-C5-B10-O11 50°; C5-B10-O11-H24 -7° | 0.172 |

## CC#CCC(OC)(OC)C(=O)OC

| conformer | shape | relative energy (eV) |
| --- | --- | --- |
| 1 | C3-C4-C5-O6 -176°; C4-C5-O6-C7 -174°; C4-C5-O8-C9 -54°; C4-C5-C10-O11 53°; C5-C10-O12-C13 180° | 0.000 |
| 2 | C3-C4-C5-O6 180°; C4-C5-O6-C7 176°; C4-C5-O8-C9 53°; C4-C5-C10-O11 125°; C5-C10-O12-C13 180° | 0.004 |
| 3 | C3-C4-C5-O6 -164°; C4-C5-O6-C7 -59°; C4-C5-O8-C9 177°; C4-C5-C10-O11 119°; C5-C10-O12-C13 177° | 0.032 |
| 4 | C3-C4-C5-O6 -82°; C4-C5-O6-C7 55°; C4-C5-O8-C9 179°; C4-C5-C10-O11 -127°; C5-C10-O12-C13 -178° | 0.062 |
| 5 | C3-C4-C5-O6 79°; C4-C5-O6-C7 -60°; C4-C5-O8-C9 178°; C4-C5-C10-O11 104°; C5-C10-O12-C13 177° | 0.098 |